Bonds broken and formed (computed, isolated molecules, 298.15 K, bond dissociation enthalpies in kJ/mol, from a machine-learned potential, ±1.8 kJ/mol)

Cc1c[nH]nn1 + Br → CBr + c1c[nH]nn1: ΔH 37.4 kJ/mol
  broken: C-C in Cc1c[nH]nn1 468.1, Br-H in Br 364.7
  formed: C-Br in CBr 293.5, C-H in c1c[nH]nn1 501.9